Conformers (calculated, gas phase, atoms numbered as in the SMILES, hydrogens last, ±0.004 eV)

**C/C(=C/C(=O)O)P(C)C**

| conformer | shape | energy above the lowest (eV) |
| --- | --- | --- |
| 1 | C2-C3-C4-O5 7°; C3-C4-O6-H14 179°; C1-C2-P7-C8 109° | 0.000 |
| 2 | C2-C3-C4-O5 167°; C3-C4-O6-H14 177°; C1-C2-P7-C8 0° | 0.106 |
| 3 | C2-C3-C4-O5 175°; C3-C4-O6-H14 0°; C1-C2-P7-C8 64° | 0.121 |

**C/C(=C\C(=O)O)[N+](=O)[O-]**

| conformer | shape | energy above the lowest (eV) |
| --- | --- | --- |
| 1 | C2-C3-C4-O5 0°; C3-C4-O6-H14 -180°; C1-C2-N7-O8 -178° | 0.000 |
| 2 | C2-C3-C4-O5 172°; C3-C4-O6-H14 -180°; C1-C2-N7-O8 -179° | 0.077 |
| 3 | C2-C3-C4-O5 -11°; C3-C4-O6-H14 -1°; C1-C2-N7-O8 0° | 0.230 |

**C/C(=C/C(=O)O)c1ccc(C#N)cc1**

| conformer | shape | energy above the lowest (eV) |
| --- | --- | --- |
| 1 | C2-C3-C4-O5 2°; C3-C4-O6-H19 -179°; C1-C2-C7-C8 -109° | 0.000 |
| 2 | C2-C3-C4-O5 -1°; C3-C4-O6-H19 180°; C1-C2-C7-C8 88° | 0.005 |
| 3 | C2-C3-C4-O5 166°; C3-C4-O6-H19 -179°; C1-C2-C7-C8 -65° | 0.041 |
| 4 | C2-C3-C4-O5 147°; C3-C4-O6-H19 1°; C1-C2-C7-C8 124° | 0.202 |
| 5 | C2-C3-C4-O5 17°; C3-C4-O6-H19 2°; C1-C2-C7-C8 59° | 0.242 |

**C/C(=C\C(=O)O)c1ccc(C#N)cc1**

| conformer | shape | energy above the lowest (eV) |
| --- | --- | --- |
| 1 | C2-C3-C4-O5 5°; C3-C4-O6-H19 -179°; C1-C2-C7-C8 -32° | 0.000 |
| 2 | C2-C3-C4-O5 -172°; C3-C4-O6-H19 179°; C1-C2-C7-C8 145° | 0.078 |
| 3 | C2-C3-C4-O5 -11°; C3-C4-O6-H19 -2°; C1-C2-C7-C8 -145° | 0.243 |

**C/C(=C/C(=O)O)c1ccc(C)cc1**

| conformer | shape | energy above the lowest (eV) |
| --- | --- | --- |
| 1 | C2-C3-C4-O5 4°; C3-C4-O6-H18 -179°; C1-C2-C7-C8 55° | 0.000 |
| 2 | C2-C3-C4-O5 4°; C3-C4-O6-H18 -179°; C1-C2-C7-C8 -119° | 0.000 |
| 3 | C2-C3-C4-O5 -165°; C3-C4-O6-H18 179°; C1-C2-C7-C8 63° | 0.029 |
| 4 | C2-C3-C4-O5 170°; C3-C4-O6-H18 4°; C1-C2-C7-C8 111° | 0.099 |

**C/C(=C/C(=O)O)c1ccc([N+](=O)[O-])cc1**

| conformer | shape | energy above the lowest (eV) |
| --- | --- | --- |
| 1 | C2-C3-C4-O5 0°; C3-C4-O6-H20 -180°; C1-C2-C7-C8 -95°; C9-C10-N11-O12 180° | 0.000 |
| 2 | C2-C3-C4-O5 0°; C3-C4-O6-H20 180°; C1-C2-C7-C8 88°; C9-C10-N11-O12 180° | 0.001 |
| 3 | C2-C3-C4-O5 167°; C3-C4-O6-H20 -179°; C1-C2-C7-C8 109°; C9-C10-N11-O12 179° | 0.041 |
| 4 | C2-C3-C4-O5 -156°; C3-C4-O6-H20 -1°; C1-C2-C7-C8 -115°; C9-C10-N11-O12 -179° | 0.209 |
| 5 | C2-C3-C4-O5 -145°; C3-C4-O6-H20 -1°; C1-C2-C7-C8 55°; C9-C10-N11-O12 2° | 0.210 |